Distorted molecules, computed positions (Å) and forces (eV/Å, ±0.009). Atoms in the order of the SMILES, hydrogens last

O=[N+]([O-])c1ccc([C@@H](O)[C@H](O)CCCl)cc1:

Energy above the relaxed shape: 0.441 eV

{"atoms": ["O", "N", "O", "C", "C", "C", "C", "C", "O", "C", "O", "C", "C", "Cl", "C", "C", "H", "H", "H", "H", "H", "H", "H", "H", "H", "H", "H", "H"],
 "positions": [[-0.666, -0.812, 5.04], [-1.542, -0.87, 4.206], [-2.705, -0.705, 4.389], [-1.037, -0.875, 2.82], [0.313, -0.997, 2.517], [0.721, -1.059, 1.196], [-0.237, -0.987, 0.167], [0.213, -1.0, -1.259], [-0.725, -1.749, -2.007], [0.267, 0.441, -1.851], [0.63, 0.234, -3.212], [1.289, 1.306, -1.116], [1.673, 2.589, -1.886], [0.239, 3.464, -2.32], [-1.6, -0.887, 0.449], [-2.015, -0.847, 1.79], [0.995, -1.04, 3.358], [1.749, -1.193, 0.966], [1.19, -1.431, -1.342], [-0.51, -1.558, -2.958], [-0.707, 0.899, -1.787], [0.281, 1.003, -3.682], [0.937, 1.573, -0.161], [2.212, 0.711, -0.974], [2.198, 2.336, -2.832], [2.283, 3.187, -1.29], [-2.293, -0.86, -0.333], [-3.064, -0.743, 2.025]],
 "forces": [[0.526, -0.521, 1.338], [2.39, 1.411, -1.479], [-2.185, -0.316, 0.468], [-1.632, -0.683, -1.858], [-0.11, 0.056, 0.962], [-1.429, 0.119, -0.13], [0.502, -0.124, 0.189], [-1.11, 0.997, -0.39], [0.345, 0.146, -1.374], [0.885, -0.857, 0.662], [-0.273, 0.59, -0.164], [1.141, -0.24, -1.626], [-0.001, -2.506, -1.023], [-0.924, 0.834, -0.307], [1.07, 0.012, 2.052], [0.91, 0.204, 0.025], [0.098, -0.06, -0.254], [0.689, -0.013, -0.196], [0.754, -0.251, -0.049], [-0.299, -0.262, 1.3], [-0.477, 0.008, 0.023], [0.204, -0.288, -0.129], [-0.603, 0.299, 1.245], [-0.271, 0.284, -0.077], [-0.301, 0.161, 0.726], [0.939, 1.093, 0.866], [-0.888, 0.016, -0.962], [0.053, -0.108, 0.162]]}

CN(C)/C=C/N=[N+]=[N-]:

Energy above the relaxed shape: 0.243 eV

{"atoms": ["C", "N", "C", "C", "C", "N", "N", "N", "H", "H", "H", "H", "H", "H", "H", "H"],
 "positions": [[-0.639, 1.405, 0.722], [-0.492, -0.019, 0.978], [0.127, -0.309, 2.252], [0.009, -0.797, -0.092], [0.185, -0.337, -1.386], [0.508, -1.328, -2.321], [0.627, -0.877, -3.51], [0.802, -0.591, -4.586], [0.29, 1.885, 0.458], [-1.064, 1.891, 1.615], [-1.348, 1.568, -0.081], [0.158, -1.393, 2.37], [1.145, 0.061, 2.322], [-0.458, 0.082, 3.011], [0.189, -1.825, 0.1], [-0.014, 0.656, -1.695]],
 "forces": [[-0.715, -0.318, 0.499], [0.379, -0.268, -0.934], [0.812, -1.267, -1.353], [-0.426, 2.422, -1.27], [-0.456, -1.444, 2.702], [0.342, 0.558, -2.646], [-0.055, -0.942, 2.713], [0.01, 0.173, -0.854], [0.573, 0.237, -0.065], [0.289, -0.249, -0.279], [-0.104, -0.065, -0.224], [0.042, 0.04, 0.08], [0.289, 0.206, 0.054], [-1.055, 0.85, 1.548], [0.123, -0.671, 0.302], [-0.05, 0.737, -0.271]]}

CSC=O:

Energy above the relaxed shape: 0.135 eV

{"atoms": ["C", "S", "C", "O", "H", "H", "H", "H"],
 "positions": [[0.799, -0.845, 0.364], [-1.03, -0.643, 0.102], [-1.007, 0.982, -0.414], [-0.088, 1.728, -0.569], [0.953, -1.84, 0.708], [1.27, -0.67, -0.581], [1.149, -0.092, 1.083], [-2.053, 1.355, -0.673]],
 "forces": [[-1.068, 1.069, 0.195], [1.172, -0.9, 0.565], [-2.379, 1.181, -0.882], [1.337, 0.297, 0.131], [0.138, -0.665, 0.273], [0.297, -0.008, -0.442], [-0.228, -0.388, -0.213], [0.731, -0.586, 0.372]]}

c1ccc(-c2ccc([C@@H]3CO3)[nH]2)cc1:

Energy above the relaxed shape: 8.700 eV

{"atoms": ["C", "C", "C", "C", "C", "C", "C", "C", "C", "C", "O", "N", "C", "C", "H", "H", "H", "H", "H", "H", "H", "H", "H", "H", "H"],
 "positions": [[-0.462, 4.0, 1.012], [0.47, 3.331, 0.521], [0.514, 1.905, 0.226], [-0.638, 1.209, 0.618], [-0.555, -0.268, 0.24], [-1.304, -1.252, 0.91], [-0.834, -2.415, 0.224], [0.068, -2.173, -0.722], [0.719, -3.213, -1.626], [2.285, -2.992, -1.627], [1.507, -2.254, -2.616], [0.275, -0.901, -0.647], [-1.768, 1.861, 1.285], [-1.496, 3.119, 1.511], [-0.644, 4.983, 1.361], [1.411, 3.952, 0.22], [1.411, 1.546, -0.362], [-1.851, -1.165, 1.646], [-1.367, -3.511, 0.374], [0.487, -3.847, -2.008], [2.929, -2.335, -0.881], [2.793, -3.828, -2.168], [0.722, -0.259, -1.284], [-2.425, 1.114, 1.503], [-2.584, 3.549, 2.067]],
 "forces": [[-7.532, 0.195, 4.772], [9.428, -2.043, -4.895], [-0.955, 2.09, 0.487], [2.732, -1.947, -2.41], [-2.432, 0.622, 3.09], [7.26, -0.835, -9.119], [-4.859, -5.27, 2.979], [-0.568, -5.077, -1.104], [13.102, 28.247, 13.774], [-0.893, 0.197, -1.023], [-0.108, -1.836, 1.403], [1.302, 6.348, -0.993], [5.665, -3.193, -2.855], [-6.333, 4.77, 2.543], [0.857, 1.011, -0.412], [-1.413, -1.328, 0.28], [-1.375, 0.097, 1.09], [-5.455, 0.767, 6.919], [1.742, 2.845, -0.288], [-9.537, -23.063, -13.294], [-1.808, -1.591, -1.355], [0.048, 0.776, 0.938], [0.42, -0.901, -0.453], [-2.762, -0.687, 1.255], [3.471, -0.191, -1.325]]}

O=CC[C@@H](CCl)[N+](=O)[O-]:

Energy above the relaxed shape: 1.890 eV

{"atoms": ["O", "C", "C", "C", "C", "Cl", "N", "O", "O", "H", "H", "H", "H", "H", "H"],
 "positions": [[0.14, 2.505, -0.178], [0.433, 1.751, -1.075], [0.566, 0.262, -0.921], [0.208, -0.198, 0.473], [-1.21, 0.029, 0.531], [-2.283, -1.014, -0.301], [0.645, -1.631, 0.694], [0.452, -2.08, 1.812], [1.156, -2.235, -0.231], [0.638, 2.136, -2.087], [-0.053, -0.231, -1.673], [1.595, -0.006, -1.162], [0.761, 0.371, 1.22], [-1.436, -0.49, 1.822], [-1.562, 0.95, 0.78]],
 "forces": [[0.061, 0.032, -0.029], [0.039, 0.06, 0.017], [1.291, -0.147, -0.417], [1.829, 0.698, -2.042], [-1.951, -4.75, 7.572], [-0.441, -0.305, -1.46], [-0.534, -0.123, 0.195], [0.033, 0.103, -0.065], [0.045, 0.058, -0.041], [-0.007, -0.016, 0.007], [0.012, -0.028, 0.017], [0.07, 0.092, -0.225], [-0.341, 0.04, 0.033], [0.56, 1.536, -3.137], [-0.664, 2.751, -0.424]]}

C=C[C@@H](C[C@H](C=C)C(C)C)OC(C)=O:

Energy above the relaxed shape: 0.452 eV

{"atoms": ["C", "C", "C", "C", "C", "C", "C", "C", "C", "C", "O", "C", "C", "O", "H", "H", "H", "H", "H", "H", "H", "H", "H", "H", "H", "H", "H", "H", "H", "H", "H", "H", "H", "H"],
 "positions": [[-1.113, 3.52, 1.447], [-0.332, 2.451, 1.652], [-0.383, 1.206, 0.891], [0.985, 0.759, 0.401], [1.062, -0.55, -0.359], [2.463, -0.792, -0.793], [3.196, -1.836, -0.433], [0.061, -0.607, -1.545], [0.083, -1.971, -2.17], [0.249, 0.471, -2.563], [-0.884, 0.088, 1.666], [-2.212, -0.104, 1.666], [-2.618, -1.204, 2.648], [-3.012, 0.458, 0.966], [-1.064, 4.408, 1.968], [-1.786, 3.465, 0.56], [0.333, 2.462, 2.532], [-1.043, 1.317, 0.045], [1.408, 1.508, -0.202], [1.663, 0.675, 1.318], [0.784, -1.365, 0.368], [2.9, -0.083, -1.467], [2.869, -2.61, 0.227], [4.227, -1.97, -0.737], [-0.937, -0.488, -1.091], [-0.057, -2.781, -1.436], [-0.699, -2.079, -2.904], [1.048, -2.195, -2.666], [-0.538, 0.394, -3.307], [0.223, 1.491, -2.126], [1.232, 0.357, -3.037], [-1.919, -2.054, 2.477], [-2.44, -0.824, 3.651], [-3.604, -1.475, 2.425]],
 "forces": [[-0.438, -2.32, -2.666], [0.046, 1.078, 2.005], [0.236, -1.135, -1.315], [0.717, -0.626, 2.234], [-0.869, -0.944, 0.572], [-0.001, -0.285, 0.036], [0.805, -0.197, 0.061], [-0.38, -0.291, 1.416], [0.671, -1.103, -0.203], [0.524, 0.885, -0.092], [-0.042, 0.412, 0.451], [-0.622, -0.929, 0.453], [2.659, 0.389, -0.712], [0.243, 0.455, -0.209], [0.158, 1.53, 1.166], [0.379, 0.247, 0.878], [-0.161, -0.082, -0.515], [-0.334, 0.165, -0.251], [0.488, 1.323, -0.742], [-0.762, 0.107, -1.101], [0.173, 0.607, -0.785], [0.182, 0.435, -0.255], [-0.554, -0.217, 0.349], [-0.047, 0.236, -0.267], [0.181, 0.024, -0.118], [-0.009, 0.376, -0.068], [-0.274, 0.014, -0.337], [-0.429, 0.26, 0.171], [0.077, 0.116, -0.214], [-0.102, -0.559, -0.228], [-0.282, 0.07, -0.163], [-0.577, 0.467, 0.271], [-0.306, -0.165, 0.096], [-1.347, -0.342, 0.079]]}

C=C/C=C(/C(=O)O)N(C)C:

Energy above the relaxed shape: 3.660 eV

{"atoms": ["C", "C", "C", "C", "C", "O", "O", "N", "C", "C", "H", "H", "H", "H", "H", "H", "H", "H", "H", "H", "H"],
 "positions": [[2.289, 0.92, 2.468], [1.228, 0.555, 1.852], [1.299, 0.199, 0.311], [0.282, -0.014, -0.494], [0.51, -0.427, -1.756], [-0.354, -0.796, -2.628], [1.737, -0.414, -2.284], [-1.146, -0.139, 0.093], [-1.791, 0.955, -0.566], [-1.623, -1.46, 0.088], [3.223, 0.883, 2.019], [2.173, 1.139, 3.508], [0.204, 0.629, 2.211], [2.261, 0.185, -0.065], [1.755, -0.598, -3.137], [-2.835, 0.922, -0.036], [-1.479, 1.809, -0.535], [-2.152, 0.65, -1.537], [-1.008, -2.157, 0.489], [-1.836, -1.794, -0.962], [-2.702, -1.267, 0.614]],
 "forces": [[0.813, 0.329, 2.437], [-3.452, -1.142, -5.341], [-0.183, 1.289, 4.636], [-3.246, -0.847, 5.091], [-2.06, -2.54, -9.766], [1.011, 0.903, 3.173], [2.07, 2.038, 7.709], [6.562, 2.776, -0.502], [-9.24, -10.862, 0.63], [-6.132, 2.325, -2.35], [1.639, 0.058, -0.575], [0.453, 0.407, 0.437], [0.355, -0.255, 0.268], [1.844, 0.013, -0.841], [-0.702, -1.478, -5.912], [1.345, 0.785, -0.601], [4.376, 9.036, 0.768], [0.491, 0.244, -0.949], [1.784, -1.679, 1.922], [-0.111, 0.005, 0.655], [2.385, -1.406, -0.888]]}

CP(C)[C@H]1CC[C@@H](C(N)=O)CC1:

Energy above the relaxed shape: 7.854 eV

{"atoms": ["C", "P", "C", "C", "C", "C", "C", "C", "N", "O", "C", "C", "H", "H", "H", "H", "H", "H", "H", "H", "H", "H", "H", "H", "H", "H", "H", "H", "H", "H"],
 "positions": [[-1.508, -0.551, -3.238], [0.258, -0.444, -2.485], [0.472, -2.208, -2.504], [-0.094, -0.313, -0.645], [1.018, -0.735, 0.339], [0.4, -0.584, 1.828], [-0.04, 0.872, 2.23], [0.99, 1.906, 1.988], [2.183, 1.53, 2.753], [0.862, 2.938, 1.57], [-1.2, 0.917, 1.189], [-0.854, 1.06, -0.218], [-2.134, -1.181, -2.498], [-1.617, 0.581, -3.127], [-1.178, -0.587, -4.225], [0.587, -2.632, -3.552], [-0.487, -2.747, -2.104], [1.276, -2.608, -2.123], [-1.064, -1.19, -0.38], [1.268, -1.688, 0.255], [1.683, -0.089, -0.002], [1.305, -0.736, 2.347], [-0.519, -1.377, 1.936], [-0.366, 0.663, 3.19], [2.907, 2.168, 2.741], [2.142, 0.99, 3.357], [-2.087, 0.344, 1.437], [-1.678, 2.257, 1.35], [-1.758, 1.105, -0.966], [-0.061, 1.831, -0.423]],
 "forces": [[1.603, 3.123, 4.259], [-0.76, 0.003, 0.717], [-4.878, -1.428, -3.184], [-4.576, -2.399, 0.52], [-6.718, 2.471, 1.543], [0.663, -0.443, -1.823], [-2.015, -3.847, -5.331], [3.019, -7.223, 7.214], [-1.463, 10.726, -14.108], [-0.936, 7.519, -4.374], [-2.434, 7.423, 2.785], [1.893, -2.441, -3.6], [0.699, 0.793, -2.169], [-1.219, -1.333, -0.019], [-0.674, -1.459, -1.948], [-0.508, 0.914, 0.697], [1.736, 0.918, -0.412], [4.268, -1.718, 2.868], [2.38, 2.041, -1.059], [1.312, -4.077, -0.73], [4.201, 2.796, -0.037], [0.578, -1.353, 1.569], [2.605, 1.917, 0.044], [-0.657, 0.91, 2.067], [1.371, 1.359, 0.086], [-0.918, -11.55, 12.5], [0.306, -0.355, -0.056], [0.766, -3.525, -0.04], [1.672, 0.406, 1.744], [-1.316, -0.165, 0.277]]}